Calculated bond lengths and angles (gas phase, atoms numbered as in the SMILES, hydrogens last)

CO[C@H](CO)[C@H]1C[C@H](B(O)O)[C@]2(S)CNC[C@]2(C(F)F)N1C(=O)O

| bond | length (Å) |
| --- | --- |
| C1-O2 | 1.416 |
| O2-C3 | 1.420 |
| C3-C4 | 1.524 |
| C4-O5 | 1.413 |
| C3-C6 | 1.533 |
| C6-C7 | 1.538 |
| C7-C8 | 1.529 |
| C8-B9 | 1.609 |
| B9-O10 | 1.370 |
| B9-O11 | 1.349 |
| C8-C12 | 1.545 |
| C12-S13 | 1.851 |
| C12-C14 | 1.531 |
| C14-N15 | 1.465 |
| N15-C16 | 1.473 |
| C16-C17 | 1.558 |
| C17-C18 | 1.533 |
| C18-F19 | 1.358 |
| C18-F20 | 1.363 |
| C17-N21 | 1.470 |
| N21-C22 | 1.363 |
| C22=O23 | 1.217 |
| C22-O24 | 1.347 |
| N21-C6 | 1.473 |
| C17-C12 | 1.563 |

| angle | value (degrees) |
| --- | --- |
| C1-O2-C3 | 113.3 |
| O2-C3-C4 | 109.2 |
| O2-C3-C6 | 108.0 |
| C4-C3-C6 | 110.2 |
| C3-C4-O5 | 110.9 |
| C3-C6-C7 | 110.6 |
| C3-C6-N21 | 112.5 |
| C7-C6-N21 | 112.5 |
| C6-C7-C8 | 111.9 |
| C7-C8-B9 | 110.8 |
| C7-C8-C12 | 108.9 |
| B9-C8-C12 | 121.2 |
| C8-B9-O10 | 114.1 |
| C8-B9-O11 | 127.7 |

CO[C@H](CO)[C@@H]1C[C@H](B(O)O)[C@]2(S)CNC[C@@]2(C(F)F)N1C(=O)O

| bond | length (Å) |
| --- | --- |
| C1-O2 | 1.416 |
| O2-C3 | 1.419 |
| C3-C4 | 1.522 |
| C4-O5 | 1.417 |
| C3-C6 | 1.536 |
| C6-C7 | 1.535 |
| C7-C8 | 1.544 |
| C8-B9 | 1.587 |
| B9-O10 | 1.365 |
| B9-O11 | 1.365 |
| C8-C12 | 1.536 |
| C12-S13 | 1.847 |
| C12-C14 | 1.531 |
| C14-N15 | 1.465 |
| N15-C16 | 1.479 |
| C16-C17 | 1.548 |
| C17-C18 | 1.543 |
| C18-F19 | 1.360 |
| C18-F20 | 1.359 |
| C17-N21 | 1.464 |
| N21-C22 | 1.358 |
| C22=O23 | 1.216 |
| C22-O24 | 1.350 |
| N21-C6 | 1.485 |
| C17-C12 | 1.555 |

| angle | value (degrees) |
| --- | --- |
| C1-O2-C3 | 113.3 |
| O2-C3-C4 | 108.1 |
| O2-C3-C6 | 109.8 |
| C4-C3-C6 | 112.7 |
| C3-C4-O5 | 112.6 |
| C3-C6-C7 | 108.7 |
| C3-C6-N21 | 109.1 |
| C7-C6-N21 | 114.1 |
| C6-C7-C8 | 118.2 |
| C7-C8-B9 | 112.7 |
| C7-C8-C12 | 111.0 |
| B9-C8-C12 | 112.8 |
| C8-B9-O10 | 116.8 |
| C8-B9-O11 | 119.2 |

CC/C(=N\O)c1ccc(Cl)cc1

| bond | length (Å) |
| --- | --- |
| C1-C2 | 1.530 |
| C2-C3 | 1.502 |
| C3=N4 | 1.285 |
| N4-O5 | 1.402 |
| C3-C6 | 1.479 |
| C6:C7 | 1.400 |
| C7:C8 | 1.385 |
| C8:C9 | 1.391 |
| C9-Cl10 | 1.730 |
| C9:C11 | 1.385 |
| C11:C12 | 1.391 |
| C12:C6 | 1.395 |

| angle | value (degrees) |
| --- | --- |
| C1-C2-C3 | 111.6 |
| C2-C3-N4 | 123.3 |
| C2-C3-C6 | 121.0 |
| N4-C3-C6 | 115.6 |
| C3-N4-O5 | 111.6 |
| C3-C6-C7 | 120.8 |
| C3-C6-C12 | 120.7 |
| C7-C6-C12 | 118.5 |
| C6-C7-C8 | 120.9 |
| C7-C8-C9 | 119.4 |
| C8-C9-Cl10 | 119.5 |
| C8-C9-C11 | 120.9 |
| Cl10-C9-C11 | 119.6 |
| C9-C11-C12 | 119.2 |